Proton affinity by substituent (calculated, isolated molecules, 298.15 K, from a machine-learned potential, ±2 kJ/mol):

{"substituent": "chloro", "molecule": "C#CCNC(=S)NCl", "product": "C#CCNC(=[SH+])NCl", "proton_affinity_kj_per_mol": 882.3}
{"substituent": "fluoromethyl", "molecule": "C#CCNC(=S)NCF", "product": "C#CCNC(=[SH+])NCF", "proton_affinity_kj_per_mol": 895.7}
{"substituent": "H", "molecule": "C#CCNC(N)=S", "product": "C#CCNC(N)=[SH+]", "proton_affinity_kj_per_mol": 913.2}
{"substituent": "carboxymethyl", "molecule": "C#CCNC(=S)NCC(=O)O", "product": "C#CCNC(=[SH+])NCC(=O)O", "proton_affinity_kj_per_mol": 925.1}
{"substituent": "dimethylphosphino", "molecule": "C#CCNC(=S)NP(C)C", "product": "C#CCNC(=[SH+])NP(C)C", "proton_affinity_kj_per_mol": 933.4}
{"substituent": "tert-butyl", "molecule": "C#CCNC(=S)NC(C)(C)C", "product": "C#CCNC(=[SH+])NC(C)(C)C", "proton_affinity_kj_per_mol": 943.0}